**Computed bond dissociation enthalpy by substituent (isolated molecules, 298.15 K, machine-learned potential, ±0.5 kcal/mol)**

substituent: molecule; product; bond dissociation enthalpy (kcal/mol)
dihydroxyboryl: CN(C)C=C=CB(O)O; CN(C)C=C=[C]B(O)O + [H]; 78.5
4-nitrophenyl: CN(C)C=C=Cc1ccc([N+](=O)[O-])cc1; CN(C)C=C=[C]c1ccc([N+](=O)[O-])cc1 + [H]; 81.1
acetyl: CC(=O)C=C=CN(C)C; CC(=O)[C]=C=CN(C)C + [H]; 83.7
mercapto: CN(C)C=C=CS; CN(C)C=C=[C]S + [H]; 83.9
hydroxymethyl: CN(C)C=C=CCO; CN(C)C=C=[C]CO + [H]; 84.4
H: C=C=CN(C)C; [CH]=C=CN(C)C + [H]; 84.7
difluoromethyl: CN(C)C=C=CC(F)F; CN(C)C=C=[C]C(F)F + [H]; 88.1